Reaction enthalpies from bond strengths, computed (isolated molecules, 298.15 K, bond dissociation enthalpies in kcal/mol, ±0.5 kcal/mol)

NCCC(=O)CC=O + Br → NCBr + CC(=O)CC=O; broken C-C in NCCC(=O)CC=O 78.1, Br-H in Br 87.2; formed C-Br in NCBr 68.1, C-H in CC(=O)CC=O 95.9; ΔH 165.3 - 164.0 = 1.3 kcal/mol

NCCC(=O)CCN + Br → NCCBr + NCCC=O; broken C-C in NCCC(=O)CCN 86.1, Br-H in Br 87.2; formed C-Br in NCCBr 72.3, C-H in NCCC=O 89.6; ΔH 173.3 - 161.9 = 11.4 kcal/mol